Distorted molecules: calculated positions (Å), relaxed positions (Å), forces (eV/Å, ±0.009) and work on the way back, half of force times distance (eV); atoms in the order of the SMILES, hydrogens last

C#CCCCCO

atom x y z x0 y0 z0 Fx Fy Fz work
C1 1.296 0.424 2.279 1.296 0.424 2.279 0.042 0.002 0.009 0.000
C2 0.232 0.168 1.771 0.232 0.168 1.771 -0.465 0.066 0.036 0.000
C3 -1.065 -0.100 1.146 -1.065 -0.100 1.146 -2.305 1.460 2.033 0.000
C4 -1.195 0.478 -0.271 -1.195 0.478 -0.271 -0.247 0.162 0.202 0.000
C5 -0.520 -0.346 -1.362 -0.520 -0.346 -1.362 0.061 -0.076 0.056 0.000
C6 0.973 -0.566 -1.171 0.973 -0.566 -1.171 0.027 -0.006 -0.027 0.000
O7 1.692 0.649 -1.038 1.692 0.649 -1.038 -0.008 -0.015 -0.005 0.000
H8 2.229 0.633 2.740 2.229 0.633 2.740 0.020 0.001 0.000 0.000
H9 -2.066 0.459 1.977 -1.835 0.330 1.785 3.089 -1.752 -2.515 0.711
H10 -1.236 -1.179 1.127 -1.236 -1.179 1.127 -0.223 0.133 0.190 0.000
H11 -2.258 0.553 -0.506 -2.258 0.553 -0.506 0.039 0.001 -0.008 0.000
H12 -0.801 1.494 -0.279 -0.801 1.494 -0.279 0.003 0.006 0.005 0.000
H13 -1.002 -1.326 -1.430 -1.002 -1.326 -1.430 -0.004 -0.009 -0.008 0.000
H14 -0.677 0.156 -2.318 -0.677 0.156 -2.318 -0.019 0.019 0.015 0.000
H15 1.159 -1.212 -0.309 1.159 -1.212 -0.309 0.000 -0.001 0.004 0.000
H16 1.378 -1.069 -2.048 1.378 -1.069 -2.048 -0.009 0.007 0.012 0.000
H17 1.627 0.914 -0.116 1.627 0.914 -0.116 0.000 0.005 0.002 0.000

Sum of the work: 0.711 eV. Energy above the relaxed shape: 0.965 eV

CN(/C=C/Oc1ccccc1)CB(O)O

atom x y z x0 y0 z0 Fx Fy Fz work
C1 0.606 -0.988 -2.830 0.606 -0.988 -2.830 -0.019 0.009 -0.047 0.000
N2 -0.748 -0.598 -2.508 -0.748 -0.598 -2.508 0.020 0.112 -0.049 0.000
C3 -0.897 0.262 -1.432 -0.897 0.262 -1.432 -0.112 -0.282 -0.030 0.000
C4 0.091 0.839 -0.730 0.091 0.839 -0.730 0.130 0.069 0.185 0.000
O5 -0.232 1.850 0.151 -0.232 1.850 0.151 -0.037 -0.076 -0.117 0.000
C6 0.404 1.851 1.363 0.404 1.851 1.363 0.055 0.014 0.091 0.000
C7 1.090 0.756 1.877 1.090 0.756 1.877 -0.015 0.005 -0.025 0.000
C8 1.690 0.856 3.131 1.690 0.856 3.131 -0.019 0.067 0.015 0.000
C9 1.604 2.030 3.867 1.604 2.030 3.867 0.006 -0.051 -0.031 0.000
C10 0.908 3.117 3.342 0.908 3.117 3.342 -0.009 -0.007 -0.010 0.000
C11 0.310 3.033 2.095 0.310 3.033 2.095 0.008 -0.006 -0.006 0.000
C12 -1.710 -1.708 -2.539 -1.710 -1.708 -2.539 0.082 0.208 0.296 0.000
B13 -1.510 -2.799 -1.401 -1.510 -2.799 -1.401 -1.879 -1.938 -3.111 0.000
O14 -1.973 -4.058 -1.626 -1.973 -4.058 -1.626 -1.044 -0.984 -1.688 0.000
O15 -0.988 -2.797 -0.234 -0.910 -2.520 -0.211 3.935 7.734 4.441 1.276
H16 0.591 -1.600 -3.730 0.591 -1.600 -3.730 0.005 0.011 0.028 0.000
H17 1.206 -0.100 -3.022 1.206 -0.100 -3.022 0.005 0.002 0.003 0.000
H18 1.088 -1.565 -2.027 1.088 -1.565 -2.027 0.008 -0.025 0.033 0.000
H19 -1.920 0.515 -1.183 -1.920 0.515 -1.183 -0.012 0.013 0.000 0.000
H20 1.147 0.664 -0.884 1.147 0.664 -0.884 -0.014 -0.004 -0.002 0.000
H21 1.149 -0.167 1.319 1.149 -0.167 1.319 0.003 -0.003 0.001 0.000
H22 2.220 0.004 3.530 2.220 0.004 3.530 0.014 -0.023 0.009 0.000
H23 2.070 2.098 4.839 2.070 2.098 4.839 0.006 0.003 0.009 0.000
H24 0.834 4.036 3.906 0.834 4.036 3.906 -0.001 0.003 0.004 0.000
H25 -0.230 3.866 1.670 -0.230 3.866 1.670 -0.007 0.007 -0.003 0.000
H26 -1.669 -2.168 -3.527 -1.669 -2.168 -3.527 0.019 -0.065 0.059 0.000
H27 -2.715 -1.283 -2.450 -2.715 -1.283 -2.450 0.033 -0.019 -0.002 0.000
H28 -1.843 -4.627 -0.864 -1.843 -4.627 -0.864 0.012 0.132 -0.059 0.000
H29 -0.653 -1.595 -0.127 -0.653 -1.595 -0.127 -1.169 -4.907 0.011 0.000

Sum of the work: 1.276 eV. Energy above the relaxed shape: 1.617 eV

C=CCC#CCOC(C)=O

atom x y z x0 y0 z0 Fx Fy Fz work
C1 2.001 2.387 0.438 1.997 2.287 0.521 1.454 -6.067 3.084 0.428
C2 1.132 3.321 0.254 1.177 3.287 0.209 1.011 0.767 -1.201 0.037
C3 -0.229 3.113 -0.211 -0.262 3.138 -0.209 -1.884 -2.375 0.418 0.002
C4 -0.809 1.636 -0.276 -0.726 1.755 -0.254 4.632 13.596 0.331 1.005
C5 -1.089 0.551 -0.267 -1.083 0.604 -0.286 -3.668 -11.401 -0.489 -0.308
C6 -1.581 -0.867 -0.379 -1.549 -0.774 -0.338 -0.035 3.675 -0.160 0.167
O7 -0.479 -1.642 -0.085 -0.430 -1.636 -0.067 0.467 -2.453 -0.766 -0.003
C8 -0.828 -2.970 -0.100 -0.733 -2.948 -0.101 -0.915 0.162 -1.241 -0.041
C9 0.350 -3.779 0.127 0.476 -3.786 0.183 2.453 -4.483 3.091 0.257
O10 -1.932 -3.389 -0.402 -1.839 -3.362 -0.334 1.128 0.846 0.655 0.086
H11 1.584 1.224 0.587 1.664 1.259 0.493 1.226 3.041 -0.926 0.146
H12 3.009 2.501 0.935 3.018 2.482 0.812 -1.183 0.265 -1.094 0.059
H13 1.614 4.280 0.287 1.536 4.309 0.245 -0.825 0.935 -0.064 0.047
H14 -0.455 3.651 -1.084 -0.399 3.596 -1.192 0.087 0.208 -1.717 0.089
H15 -0.782 3.701 0.463 -0.894 3.706 0.478 -1.457 0.265 1.282 0.092
H16 -2.133 -0.958 -1.339 -1.957 -1.016 -1.318 0.839 -0.658 0.481 0.098
H17 -2.217 -1.047 0.429 -2.327 -0.957 0.402 -1.778 -0.013 0.859 0.086
H18 0.167 -4.968 0.153 0.201 -4.833 0.160 -0.260 2.831 -0.160 0.186
H19 0.875 -3.620 1.176 0.886 -3.524 1.156 -1.206 0.188 -2.079 0.023
H20 1.148 -3.703 -0.600 1.242 -3.584 -0.563 -0.085 0.672 -0.305 0.030

Sum of the work: 2.486 eV. Energy above the relaxed shape: 2.521 eV